## Computed electron affinities of radicals (isolated molecules, 298.15 K, from a machine-learned potential, ±0.02 eV)

radical	anion	electron affinity (eV)
CC(=O)CC=Cc1cccc(C[NH])c1	CC(=O)CC=Cc1cccc(C[NH-])c1	1.431
COc1ccc([C](C)C(=O)O)cc1	COc1ccc([C-](C)C(=O)O)cc1	1.821
CC(=O)[CH]C=Cc1cccc(CN)c1	CC(=O)[CH-]C=Cc1cccc(CN)c1	2.054
CC(=O)O[C](C=O)C=C[Si](C)(C)C	CC(=O)O[C-](C=O)C=C[Si](C)(C)C	2.249
[CH2]C(=O)OC(C=O)C=C[Si](C)(C)C	[CH2-]C(=O)OC(C=O)C=C[Si](C)(C)C	2.310
[CH2]C(=O)CC=Cc1cccc(CN)c1	[CH2-]C(=O)CC=Cc1cccc(CN)c1	2.345
COc1ccc(C(C)C([O])=O)cc1	COc1ccc(C(C)C(=O)[O-])cc1	3.524
CC#CC(O)CB([O])O	CC#CC(O)CB([O-])O	3.560